**Conformers, calculated (isolated molecules, atoms numbered as in the SMILES, hydrogens last, ±0.1 kcal/mol)**

O=[N+]([O-])/C=C\OP(=O)(O)O:

conformer: shape, ΔE (kcal/mol)
1: O1-N2-C4-C5 -148°; C4-C5-O6-P7 -113°; C5-O6-P7-O8 -49°; O6-P7-O9-H13 105°; O6-P7-O10-H14 11°; hydrogen bond O10-H···O3 1.84 Å, 0.00
2: O1-N2-C4-C5 35°; C4-C5-O6-P7 -106°; C5-O6-P7-O8 -174°; O6-P7-O9-H13 35°; O6-P7-O10-H14 -112°; hydrogen bond O9-H···O1 1.85 Å, 1.24
3: O1-N2-C4-C5 -18°; C4-C5-O6-P7 -57°; C5-O6-P7-O8 -7°; O6-P7-O9-H13 -76°; O6-P7-O10-H14 -68°; hydrogen bond O10-H···O1 1.99 Å, 1.25
4: O1-N2-C4-C5 -150°; C4-C5-O6-P7 -112°; C5-O6-P7-O8 -30°; O6-P7-O9-H13 -80°; O6-P7-O10-H14 -19°; hydrogen bond O10-H···O3 1.85 Å, 1.32
5: O1-N2-C4-C5 -176°; C4-C5-O6-P7 -85°; C5-O6-P7-O8 -110°; O6-P7-O9-H13 -47°; O6-P7-O10-H14 -137°; hydrogen bond O9-H···O3 1.99 Å, 2.97

COCc1ccnc(C(=O)O)n1:

1: C1-O2-C3-C4 179°; O2-C3-C4-C5 0°; N7-C8-C9-O10 179°; C8-C9-O11-H20 0°; hydrogen bond O11-H···N7 1.97 Å, 0.00
2: C1-O2-C3-C4 -80°; O2-C3-C4-C5 -18°; N7-C8-C9-O10 180°; C8-C9-O11-H20 0°; hydrogen bond O11-H···N7 1.97 Å, 0.97
3: C1-O2-C3-C4 -79°; O2-C3-C4-C5 -18°; N7-C8-C9-O10 -1°; C8-C9-O11-H20 0°; hydrogen bond O11-H···N12 1.97 Å, 1.56
4: C1-O2-C3-C4 -180°; O2-C3-C4-C5 1°; N7-C8-C9-O10 -175°; C8-C9-O11-H20 180°, 2.98
5: C1-O2-C3-C4 71°; O2-C3-C4-C5 -158°; N7-C8-C9-O10 1°; C8-C9-O11-H20 0°; hydrogen bond O11-H···N12 1.96 Å, 3.68

COC(=O)[C@H]1CCC(=O)[C@H](Cl)C1:

1: C1-O2-C3-O4 1°; O2-C3-C5-C6 74°, 0.00
2: C1-O2-C3-O4 0°; O2-C3-C5-C6 -65°, 1.07
3: C1-O2-C3-O4 0°; O2-C3-C5-C6 60°, 1.13
4: C1-O2-C3-O4 1°; O2-C3-C5-C6 -172°, 1.31

COC(=O)[C@H]1CCC(=O)[C@@H](Cl)C1:

1: C1-O2-C3-O4 -4°; O2-C3-C5-C6 -178°, 0.00
2: C1-O2-C3-O4 -1°; O2-C3-C5-C6 164°, 1.20
3: C1-O2-C3-O4 3°; O2-C3-C5-C6 1°, 1.29
4: C1-O2-C3-O4 1°; O2-C3-C5-C6 73°, 1.32
5: C1-O2-C3-O4 0°; O2-C3-C5-C6 -60°, 1.85